## Bond lengths and angles of O/N=C/[C@H]1CC[C@@H]2O[C@H]12 (calculated, isolated molecules, atoms numbered as in the SMILES, hydrogens last)

bond	length (Å)
O1-N2	1.404
N2=C3	1.273
C3-C4	1.496
C4-C5	1.549
C5-C6	1.537
C6-C7	1.505
C7-O8	1.437
O8-C9	1.434
C9-C4	1.510
C9-C7	1.458

angle	value (degrees)
O1-N2-C3	110.5
N2-C3-C4	120.6
C3-C4-C5	111.1
C3-C4-C9	111.9
C5-C4-C9	103.2
C4-C5-C6	105.1
C5-C6-C7	103.5
C6-C7-O8	113.0
C6-C7-C9	109.3
O8-C7-C9	59.4
C7-O8-C9	61.0
O8-C9-C4	112.4
O8-C9-C7	59.6
C4-C9-C7	109.1